## Computed electron affinities of radicals (gas phase, 298.15 K, from a machine-learned potential, ±1.8 kJ/mol)

| radical | anion | electron affinity (kJ/mol) |
| --- | --- | --- |
| C=CO[CH]C=O | C=CO[CH-]C=O | 174.6 |
| C=COCC[O] | C=COCC[O-] | 209.2 |